Effects of one substituent, computed (gas phase, 298.15 K, ±0.5 kcal/mol):

Bond dissociation enthalpy:

| substituent | molecule | product | bond dissociation enthalpy (kcal/mol) |
| --- | --- | --- | --- |
| allyl | C=CCC(Br)C[Si](C)(C)C | C=CC[CH]C[Si](C)(C)C + [Br] | 69.5 |
| 4-methoxyphenyl | COc1ccc(C(Br)C[Si](C)(C)C)cc1 | COc1ccc([CH]C[Si](C)(C)C)cc1 + [Br] | 58.1 |
| methylthio | CSC(Br)C[Si](C)(C)C | CS[CH]C[Si](C)(C)C + [Br] | 63.4 |
| ethynyl | C#CC(Br)C[Si](C)(C)C | C#C[CH]C[Si](C)(C)C + [Br] | 55.1 |
| acetamido | CC(=O)NC(Br)C[Si](C)(C)C | CC(=O)N[CH]C[Si](C)(C)C + [Br] | 65.0 |
| H | C[Si](C)(C)CCBr | [CH2]C[Si](C)(C)C + [Br] | 69.2 |

| substituent | molecule | product | bond dissociation enthalpy (kcal/mol) |
| --- | --- | --- | --- |
| 4-nitrophenyl | COCc1ccc([N+](=O)[O-])cc1 | C[O] + [CH2]c1ccc([N+](=O)[O-])cc1 | 72.2 |
| 2-thienyl | 2-methoxymethylthiophene, COCc1cccs1 | C[O] + [CH2]c1cccs1 | 70.3 |
| chloro | COCCl | C[O] + [CH2]Cl | 86.4 |
| difluoromethyl | COCC(F)F | C[O] + [CH2]C(F)F | 85.6 |
| methoxy | COCOC | C[O] + [CH2]OC | 88.7 |
| carboxymethyl | COCCC(=O)O | C[O] + [CH2]CC(=O)O | 85.7 |
| propynyl | CC#CCOC | [CH2]C#CC + C[O] | 72.0 |
| propargyl | C#CCCOC | C#CC[CH2] + C[O] | 86.7 |
| methylsulfonyl | COCS(C)(=O)=O | C[O] + [CH2]S(C)(=O)=O | 86.8 |
| oxiranyl | methoxymethyloxirane, COCC1CO1 | C[O] + [CH2]C1CO1 | 82.6 |
| nitro | COC[N+](=O)[O-] | C[O] + [CH2][N+](=O)[O-] | 84.4 |
| H | dimethyl ether, COC | [CH3] + C[O] | 83.5 |
| trimethylsilyl | COC[Si](C)(C)C | C[O] + [CH2][Si](C)(C)C | 79.5 |
| fluoromethyl | COCCF | C[O] + [CH2]CF | 85.4 |
| vinyl | C=CCOC | [CH2]C=C + C[O] | 70.3 |
| acetamido | COCNC(C)=O | C[O] + [CH2]NC(C)=O | 82.7 |
| trifluoromethoxy | COCOC(F)(F)F | C[O] + [CH2]OC(F)(F)F | 90.6 |
| fluoro | COCF | C[O] + [CH2]F | 94.1 |
| acetoxy | COCOC(C)=O | C[O] + [CH2]OC(C)=O | 88.3 |
| aminomethyl | COCCN | C[O] + [CH2]CN | 86.9 |

Loss of hydrogen bromide:

| substituent | molecule | product | reaction enthalpy (kcal/mol) |
| --- | --- | --- | --- |
| methoxy | COC(Br)CCN | COC=CCN + Br | 18.6 |
| acetamido | CC(=O)NC(Br)CCN | CC(=O)NC=CCN + Br | 16.2 |
| methoxycarbonyl | COC(=O)C(Br)CCN | COC(=O)C=CCN + Br | 13.1 |
| carboxy | NCCC(Br)C(=O)O | NCC=CC(=O)O + Br | 13.1 |
| H | NCCCBr | C=CCN + Br | 17.7 |
| propynyl | CC#CC(Br)CCN | CC#CC=CCN + Br | 13.6 |